Calculated conformers (isolated molecules, atoms numbered as in the SMILES, hydrogens last, machine-learned potential, ±0.4 kJ/mol)

COC(=O)[C@H]1CCN(C(F)(F)F)C(=O)C1

conformer,shape,energy above the lowest (kJ/mol)
1,C1-O2-C3-O4 1°; O2-C3-C5-C6 79°; C7-N8-C9-F10 148°,0.00
2,C1-O2-C3-O4 0°; O2-C3-C5-C6 -166°; C7-N8-C9-F10 95°,1.38
3,C1-O2-C3-O4 0°; O2-C3-C5-C6 -170°; C7-N8-C9-F10 -23°,1.42
4,C1-O2-C3-O4 0°; O2-C3-C5-C6 -62°; C7-N8-C9-F10 -92°,3.77

COC(=O)[C@H]1CCN(N)C(=O)C1

conformer,shape,energy above the lowest (kJ/mol)
1,C1-O2-C3-O4 -1°; O2-C3-C5-C6 169°; C7-N8-N9-H21 -141°,0.00
2,C1-O2-C3-O4 0°; O2-C3-C5-C6 74°; C7-N8-N9-H21 121°,0.56
3,C1-O2-C3-O4 0°; O2-C3-C5-C6 -108°; C7-N8-N9-H21 -115°,1.88
4,C1-O2-C3-O4 1°; O2-C3-C5-C6 -56°; C7-N8-N9-H21 113°,3.45

COC(=O)[C@H]1CCN(O)C(=O)C1

conformer,shape,energy above the lowest (kJ/mol)
1,C1-O2-C3-O4 1°; O2-C3-C5-C6 76°; C7-N8-O9-H21 -159°; hydrogen bond O9-H···O11 1.90 Å,0.00
2,C1-O2-C3-O4 -1°; O2-C3-C5-C6 172°; C7-N8-O9-H21 -161°; hydrogen bond O9-H···O11 1.91 Å,0.06
3,C1-O2-C3-O4 0°; O2-C3-C5-C6 73°; C7-N8-O9-H21 157°; hydrogen bond O9-H···O11 1.91 Å,1.17
4,C1-O2-C3-O4 0°; O2-C3-C5-C6 -104°; C7-N8-O9-H21 158°; hydrogen bond O9-H···O11 1.90 Å,1.65
5,C1-O2-C3-O4 1°; O2-C3-C5-C6 -51°; C7-N8-O9-H21 -161°; hydrogen bond O9-H···O11 1.91 Å,3.80

COC(=O)[C@H]1CCN(OC(C)=O)C(=O)C1

conformer,shape,energy above the lowest (kJ/mol)
1,C1-O2-C3-O4 0°; O2-C3-C5-C6 170°; C7-N8-O9-C10 -84°; N8-O9-C10-C11 -171°,0.00
2,C1-O2-C3-O4 -1°; O2-C3-C5-C6 -162°; C7-N8-O9-C10 -89°; N8-O9-C10-C11 -170°,4.76
3,C1-O2-C3-O4 0°; O2-C3-C5-C6 -166°; C7-N8-O9-C10 -89°; N8-O9-C10-C11 -170°,4.87
4,C1-O2-C3-O4 0°; O2-C3-C5-C6 173°; C7-N8-O9-C10 124°; N8-O9-C10-C11 171°,6.64
5,C1-O2-C3-O4 0°; O2-C3-C5-C6 -109°; C7-N8-O9-C10 -124°; N8-O9-C10-C11 -171°,7.64

COC(=O)[C@H]1CCN(S(C)(=O)=O)C(=O)C1

conformer,shape,energy above the lowest (kJ/mol)
1,C1-O2-C3-O4 0°; O2-C3-C5-C6 84°; C7-N8-S9-C10 108°,0.00
2,C1-O2-C3-O4 1°; O2-C3-C5-C6 85°; C7-N8-S9-C10 134°,3.34
3,C1-O2-C3-O4 -2°; O2-C3-C5-C6 -101°; C7-N8-S9-C10 -136°,3.44
4,C1-O2-C3-O4 -1°; O2-C3-C5-C6 169°; C7-N8-S9-C10 132°,4.15